Computed positions (Å), displacements from the relaxed shape (Å), forces (eV/Å, ±0.009) and work on the way back, half of force times distance (eV), distorted molecules. Atoms in the order of the SMILES, hydrogens last

CC(=O)/N=C/CN

Positions:
C1 -1.308 -0.734 2.278
C2 -1.447 -0.099 0.772
O3 -2.589 -0.272 0.243
N4 -0.362 0.249 0.227
C5 -0.057 -0.242 -1.078
C6 1.181 0.106 -1.799
N7 1.842 1.240 -1.092
H8 -2.331 -0.977 2.595
H9 -0.596 -1.394 2.442
H10 -1.054 0.355 2.903
H11 -0.717 -0.899 -1.423
H12 1.766 -0.753 -1.923
H13 0.910 0.486 -2.679
H14 2.771 1.220 -1.309
H15 1.792 1.231 -0.226

Displacements:
C1 0.004 -0.142 0.022
C2 0.030 0.110 -0.044
O3 -0.056 -0.054 0.014
N4 -0.094 0.019 0.016
C5 0.002 -0.058 -0.105
C6 0.029 -0.113 -0.056
N7 -0.023 -0.068 0.018
H8 -0.083 -0.003 -0.053
H9 -0.072 -0.057 0.088
H10 -0.057 0.072 0.081
H11 0.039 -0.032 0.041
H12 0.019 -0.058 -0.044
H13 0.092 -0.023 0.065
H14 -0.081 -0.049 0.005
H15 0.053 -0.027 -0.118

Forces:
C1 -3.580 8.491 -0.588
C2 -7.242 -5.707 3.058
O3 2.531 1.429 0.740
N4 6.654 0.585 -7.693
C5 0.585 4.040 6.957
C6 0.047 1.660 4.957
N7 -1.362 -0.586 -9.861
H8 0.619 -0.308 -0.230
H9 3.306 -3.020 0.506
H10 -0.411 -3.230 -1.303
H11 -2.632 -2.796 -1.651
H12 1.004 -1.370 -0.177
H13 -1.106 1.079 -3.875
H14 2.858 0.218 -0.930
H15 -1.270 -0.484 10.090

Work:
C1 0.616
C2 0.490
O3 0.104
N4 0.369
C5 0.482
C6 0.232
N7 0.053
H8 0.019
H9 0.011
H10 0.157
H11 0.040
H12 -0.053
H13 0.189
H14 0.123
H15 0.622

Sum of the work: 3.456 eV. Energy above the relaxed shape: 3.422 eV

CN(CC=O)C(=O)C[Si](C)(C)C

Positions:
C1 0.064 -1.948 1.430
N2 -0.515 -0.679 1.820
C3 -0.099 -0.167 3.097
C4 1.233 0.545 3.051
O5 1.922 0.624 2.065
C6 -1.104 0.230 0.977
O7 -1.345 1.364 1.374
C8 -1.438 -0.175 -0.427
Si9 -0.167 0.013 -1.707
C10 -0.770 -0.079 -3.368
C11 1.498 -0.483 -1.353
C12 0.096 2.222 -1.526
H13 1.151 -1.881 1.372
H14 -0.310 -2.258 0.462
H15 -0.207 -2.710 2.161
H16 -0.021 -0.986 3.818
H17 -0.838 0.542 3.471
H18 1.555 0.998 4.006
H19 -2.348 0.367 -0.685
H20 -1.639 -1.240 -0.541
H21 -0.922 -1.156 -3.457
H22 -1.722 0.412 -3.573
H23 -0.066 0.221 -4.147
H24 2.241 -0.156 -2.082
H25 1.412 -1.567 -1.434
H26 1.876 -0.237 -0.359
H27 -0.833 2.749 -1.743
H28 0.396 2.488 -0.513
H29 0.860 2.578 -2.219

Displacements:
C1 0.000 0.000 0.000
N2 0.000 0.000 0.000
C3 0.000 0.000 0.000
C4 0.000 0.000 0.000
O5 0.000 0.000 0.000
C6 0.000 0.000 0.000
O7 0.000 0.000 0.000
C8 0.000 0.000 0.000
Si9 -0.044 -0.367 -0.030
C10 0.000 0.000 0.000
C11 0.000 0.000 0.000
C12 0.000 0.000 0.000
H13 0.000 0.000 0.000
H14 0.000 0.000 0.000
H15 0.000 0.000 0.000
H16 0.000 0.000 0.000
H17 0.000 0.000 0.000
H18 0.000 0.000 0.000
H19 0.000 0.000 0.000
H20 0.000 0.000 0.000
H21 0.000 0.000 0.000
H22 0.000 0.000 0.000
H23 0.000 0.000 0.000
H24 0.000 0.000 0.000
H25 0.000 0.000 0.000
H26 0.000 0.000 0.000
H27 0.000 0.000 0.000
H28 0.000 0.000 0.000
H29 0.000 0.000 0.000

Forces:
C1 0.003 0.055 0.019
N2 -0.021 -0.068 -0.061
C3 -0.007 0.003 0.061
C4 0.059 0.034 -0.051
O5 -0.024 -0.048 0.032
C6 0.335 0.404 0.143
O7 -0.092 -0.400 -0.166
C8 -0.892 -1.314 0.495
Si9 0.762 8.182 1.084
C10 -0.652 -1.372 -1.619
C11 1.240 -1.728 0.150
C12 -0.259 -2.247 -0.182
H13 0.014 -0.002 0.000
H14 -0.020 -0.032 0.017
H15 0.002 -0.023 -0.009
H16 -0.008 0.009 -0.013
H17 0.003 -0.011 -0.003
H18 -0.014 -0.002 -0.004
H19 0.247 0.020 -0.250
H20 -0.659 -0.334 0.573
H21 -0.336 -0.323 -0.850
H22 0.102 -0.027 0.333
H23 0.097 -0.038 0.307
H24 -0.313 0.052 -0.081
H25 0.801 -0.515 0.157
H26 -0.340 0.062 -0.020
H27 -0.088 -0.106 -0.033
H28 0.015 -0.119 0.037
H29 0.042 -0.114 -0.066

Work:
C1 0.000
N2 0.000
C3 0.000
C4 0.000
O5 0.000
C6 0.000
O7 0.000
C8 0.000
Si9 1.534
C10 0.000
C11 0.000
C12 0.000
H13 0.000
H14 0.000
H15 0.000
H16 0.000
H17 0.000
H18 0.000
H19 0.000
H20 0.000
H21 0.000
H22 0.000
H23 0.000
H24 0.000
H25 0.000
H26 0.000
H27 0.000
H28 0.000
H29 0.000

Sum of the work: 1.534 eV. Energy above the relaxed shape: 1.787 eV

O=[N+]([O-])OC[C@H]1CO1

Positions:
O1 -0.078 -1.410 -2.083
N2 -0.241 -0.276 -2.390
O3 -0.755 0.071 -3.413
O4 0.106 0.747 -1.521
C5 0.665 0.211 -0.306
C6 -0.319 -0.189 0.711
C7 -0.163 0.095 2.086
O8 -1.129 0.819 1.372
H9 1.453 -0.518 -0.442
H10 1.218 1.143 0.162
H11 -0.896 -1.004 0.370
H12 -0.629 -0.514 2.852
H13 0.741 0.594 2.575

Displacements:
O1 -0.057 0.013 -0.087
N2 -0.016 0.018 -0.021
O3 -0.050 -0.024 -0.020
O4 -0.038 -0.007 -0.011
C5 -0.035 -0.091 -0.046
C6 0.032 -0.026 0.017
C7 0.019 0.004 -0.039
O8 -0.043 -0.054 0.028
H9 0.009 -0.050 0.005
H10 0.043 -0.060 0.040
H11 0.051 0.008 -0.015
H12 0.016 0.063 0.015
H13 0.043 -0.027 0.106

Forces:
O1 0.930 -1.537 1.510
N2 -1.321 0.139 -1.538
O3 0.043 1.320 -0.307
O4 0.412 -0.603 0.440
C5 2.075 3.691 1.732
C6 -0.930 -0.291 -1.431
C7 1.070 0.248 3.583
O8 0.722 0.630 -0.872
H9 -0.242 -0.335 -0.478
H10 -1.025 -1.527 -1.196
H11 -0.696 -1.038 0.164
H12 0.096 -0.517 -0.255
H13 -1.135 -0.181 -1.352

Work:
O1 0.102
N2 -0.028
O3 0.014
O4 0.008
C5 0.244
C6 0.023
C7 0.059
O8 0.045
H9 -0.006
H10 0.000
H11 0.023
H12 0.017
H13 0.094

Sum of the work: 0.596 eV. Energy above the relaxed shape: 0.605 eV